## Calculated enthalpies of isomers (gas phase, 298.15 K, ±0.014 eV)

### C6H10ClNO

isomer: relative enthalpy (eV)
C=CO[C@H](/C=C\N)CCl: 2.223
CC(=O)C[C@H]1C[N@]1CCl: 1.976
NC(=O)C1(Cl)CCCC1: 0.000
CC[C@](O)(C#N)CCCl: 1.020
C=CCN(C)C(=O)CCl: 1.423
C=C[C@H](CCl)OC(C)=N: 1.598
C=C[C@H](CCl)N/C=C\O: 2.209
C=CN1CCO[C@H](Cl)C1: 1.927
NC(=O)[C@H]1CC[C@H](Cl)C1: 0.001
O=CC1CCN(Cl)CC1: 2.083
C/N=C(\CCCl)C(C)=O: 1.343
N[C@H]1C[C@H](Cl)CCC1=O: 0.558

### C4H9FO2S

FCCOCOCS: 1.029
CSC(O)(O)CCF: 0.000
C[C@H](F)CS(C)(=O)=O: 0.150
COC[C@H](F)[S@@](C)=O: 1.582

### C16H13NO

N#Cc1ccc(CO/C=C\c2ccccc2)cc1: 0.000
N#Cc1ccc(CO/C=C/c2ccccc2)cc1: 0.005

### C7H12NO3P

CP(C)[C@H]1C(=O)N[C@@H]1CC(=O)O: 0.000
CP(C)[C@H]1C(=O)N[C@H]1CC(=O)O: 0.063